Conformers (computed, gas phase, atoms numbered as in the SMILES, hydrogens last, ±0.4 kJ/mol)

**ON[C@@H]1C[C@@H]2CC[C@H]3CCC[C@@H](NCc4cc[nH]c4)N[C@@H]3[C@H]2C1**

| conformer | shape | energy above the lowest (kJ/mol) |
| --- | --- | --- |
| 1 | H24-O1-N2-C3 -128°; O1-N2-C3-C4 -166°; C11-C12-N13-C14 -173°; C12-N13-C14-C15 -168°; N13-C14-C15-C16 135°; C4 on C5 equatorial; C9 on C8 equatorial; N20 on C21 equatorial; C23 on C22 equatorial | 0.00 |
| 2 | H24-O1-N2-C3 -121°; O1-N2-C3-C4 67°; C11-C12-N13-C14 -157°; C12-N13-C14-C15 -72°; N13-C14-C15-C16 -75°; C4 on C5 equatorial; C9 on C8 equatorial; N20 on C21 equatorial; C23 on C22 equatorial; hydrogen bond N18-H···O1 2.02 Å | 5.40 |
| 3 | H24-O1-N2-C3 -128°; O1-N2-C3-C4 -166°; C11-C12-N13-C14 -64°; C12-N13-C14-C15 -55°; N13-C14-C15-C16 100°; C4 on C5 equatorial; C9 on C8 equatorial; N20 on C21 equatorial; C23 on C22 equatorial | 8.38 |
| 4 | H24-O1-N2-C3 -125°; O1-N2-C3-C4 -52°; C11-C12-N13-C14 -63°; C12-N13-C14-C15 -162°; N13-C14-C15-C16 92°; C4 on C5 equatorial; C9 on C8 equatorial; N20 on C21 equatorial; C23 on C22 equatorial | 12.64 |
| 5 | H24-O1-N2-C3 -124°; O1-N2-C3-C4 -52°; C11-C12-N13-C14 -67°; C12-N13-C14-C15 93°; N13-C14-C15-C16 -147°; C4 on C5 equatorial; C9 on C8 equatorial; N20 on C21 equatorial; C23 on C22 equatorial | 16.93 |

**ON[C@@H]1C[C@@H]2CC[C@H]3CCC[C@H](NCc4cc[nH]c4)N[C@@H]3[C@@H]2C1**

| conformer | shape | energy above the lowest (kJ/mol) |
| --- | --- | --- |
| 1 | H24-O1-N2-C3 -126°; O1-N2-C3-C4 69°; C11-C12-N13-C14 143°; C12-N13-C14-C15 69°; N13-C14-C15-C16 63°; C4 on C5 equatorial; C9 on C8 equatorial; N20 on C21 equatorial; C23 on C22 axial | 0.00 |
| 2 | H24-O1-N2-C3 -124°; O1-N2-C3-C4 -57°; C11-C12-N13-C14 167°; C12-N13-C14-C15 -55°; N13-C14-C15-C16 -70°; C4 on C5 equatorial; C9 on C8 equatorial; N20 on C21 equatorial; C23 on C22 axial | 5.85 |
| 3 | H24-O1-N2-C3 127°; O1-N2-C3-C4 -77°; C11-C12-N13-C14 65°; C12-N13-C14-C15 54°; N13-C14-C15-C16 62°; C4 on C5 equatorial; C9 on C8 equatorial; N20 on C21 equatorial; C23 on C22 axial | 6.55 |
| 4 | H24-O1-N2-C3 126°; O1-N2-C3-C4 173°; C11-C12-N13-C14 174°; C12-N13-C14-C15 -70°; N13-C14-C15-C16 144°; C4 on C5 equatorial; C9 on C8 equatorial; N20 on C21 equatorial; C23 on C22 axial | 8.19 |
| 5 | H24-O1-N2-C3 -126°; O1-N2-C3-C4 69°; C11-C12-N13-C14 157°; C12-N13-C14-C15 -55°; N13-C14-C15-C16 -67°; C4 on C5 equatorial; C9 on C8 equatorial; N20 on C21 equatorial; C23 on C22 axial | 9.71 |